Calculated electron affinities of radicals (isolated molecules, 298.15 K, machine-learned potential, ±0.7 kcal/mol)

radical	anion	electron affinity (kcal/mol)
O=S(=O)([N]c1cccnn1)C1CCCC1	O=S(=O)([N-]c1cccnn1)C1CCCC1	81.5
O=S(=O)(Nc1cccnn1)[C]1CCCC1	O=S(=O)(Nc1cccnn1)[C-]1CCCC1	48.9
O=S(=O)([N]c1ccnnc1)C1CCCS1	O=S(=O)([N-]c1ccnnc1)C1CCCS1	89.2
O=S(=O)(Nc1ccnnc1)[C]1CCCS1	O=S(=O)(Nc1ccnnc1)[C-]1CCCS1	53.7
O=S(=O)([N]c1ccnnc1)c1nnns1	O=S(=O)([N-]c1ccnnc1)c1nnns1	106.0
O=S(=O)([N]c1ccsc1)c1ccc(CCO)cc1	O=S(=O)([N-]c1ccsc1)c1ccc(CCO)cc1	72.4
[O]CCc1ccc(S(=O)(=O)Nc2ccsc2)cc1	O=S(=O)(Nc1ccsc1)c1ccc(CC[O-])cc1	63.2
O=S(=O)([N]c1cn(CC2CCCC2)nn1)C1CCOC1	O=S(=O)([N-]c1cn(CC2CCCC2)nn1)C1CCOC1	73.3
O=S(=O)(Nc1cn(CC2CCCC2)nn1)[C]1CCOC1	O=S(=O)(Nc1cn(CC2CCCC2)nn1)[C-]1CCOC1	50.1
O=S(=O)([N]c1cnccn1)c1cccc(Sc2cnnc(Br)c2)c1	O=S(=O)([N-]c1cnccn1)c1cccc(Sc2cnnc(Br)c2)c1	89.5
O=S(=O)([N]c1cnco1)c1cnc[nH]1	O=S(=O)([N-]c1cnco1)c1cnc[nH]1	77.5
O=S(=O)(Nc1cnco1)C1=CN=C[N]1	O=S(=O)(Nc1cnco1)c1cnc[n-]1	89.4
O=S(=O)([N]c1cnnc(C(F)(F)F)c1)c1cc2ccccc2nn1	O=S(=O)([N-]c1cnnc(C(F)(F)F)c1)c1cc2ccccc2nn1	99.7
O=S(=O)([N]c1cnoc1)c1ccc2scnc2c1	O=S(=O)([N-]c1cnoc1)c1ccc2scnc2c1	78.4
O=S(=O)([N]c1cnsn1)C1CCC2CCNCC2NC1	O=S(=O)([N-]c1cnsn1)C1CCC2CCNCC2NC1	82.5
O=S(=O)(Nc1cnsn1)[C]1CCC2CCNCC2NC1	O=S(=O)(Nc1cnsn1)[C-]1CCC2CCNCC2NC1	53.6
O=S(=O)(Nc1cnsn1)C1CCC2CC[N]CC2NC1	O=S(=O)(Nc1cnsn1)C1CCC2CC[N-]CC2NC1	29.1
O=S(=O)(Nc1cnsn1)C1CCC2CCNCC2[N]C1	O=S(=O)(Nc1cnsn1)C1CCC2CCNCC2[N-]C1	39.7
O=S(=O)([N]c1cscc1NO)C1CCCC2CCCNC21	O=S(=O)([N-]c1cscc1NO)C1CCCC2CCCNC21	75.4
O=S(=O)(Nc1cscc1[N]O)C1CCCC2CCCNC21	O=S(=O)(Nc1cscc1[N-]O)C1CCCC2CCCNC21	45.0
O=S(=O)(Nc1cscc1NO)[C]1CCCC2CCCNC12	O=S(=O)(Nc1cscc1NO)[C-]1CCCC2CCCNC12	50.1
O=S(=O)([N]c1cscn1)c1nnno1	O=S(=O)([N-]c1cscn1)c1nnno1	91.3